Isomers (computed, gas phase, 298.15 K)

C12H14O3 (±0.011 eV)

isomer: ΔH relative to the lowest isomer listed (eV)
O=C(/C=C\[C@@H](O)c1ccco1)C1CCC1: 0.013
O=C(/C=C/[C@@H](O)c1ccco1)C1CCC1: 0.000

C12H15NO2 (±0.011 eV)

C=C[C@@H](OC/C=C/O)c1ccc(N)cc1: 0.115
C=C[C@@H](OC/C=C\O)c1ccc(N)cc1: 0.000

C7H7NO2 (±0.009 eV)

C=C(C#N)CO/C=C\C=O: 0.123
C=C(C#N)CO/C=C/C=O: 0.000

C7H14N2O2 (±0.009 eV)

CO/C(CCN)=N\C[C@@H]1CO1: 0.224
CO/C(CCN)=N/C[C@@H]1CO1: 0.000

C7H13NO (±0.018 eV)

C=C(/C=C/CN)CCO: 1.240
C=CCC(=O)NCCC: 0.105
CCC(=N)CCC(C)=O: 0.088
N[C@H]1CC[C@H](C=O)CC1: 0.000

C8H10F2O2 (±0.02 eV)

C=CCCC(=O)/C=C(\O)C(F)F: 0.481
C=C(C)CC(=O)/C=C(\O)C(F)F: 0.345
C=CC/C(O)=C/C(=O)CC(F)F: 0.201
C=C(C)/C(O)=C/C(=O)CC(F)F: 0.000

C13H14N6O4S (±0.015 eV)

NS(=O)(=O)c1nnc(/N=C\c2ccncc2C(=O)NC2CCC2)o1: 0.181
NS(=O)(=O)c1nnc(/N=C/c2ccncc2C(=O)NC2CCC2)o1: 0.000

C3H5FO2 (±0.013 eV)

OOC/C=C/F: 4.041
O/C=C\OCF: 1.581
O/C=C(\O)CF: 1.255
COCC(=O)F: 0.803
O=C(F)CCO: 0.185
O=C(O)CCF: 0.000